Conformers, computed (gas phase, atoms numbered as in the SMILES, hydrogens last, ±0.004 eV)

COC(=O)N1COC[C@]2(S)SCCC[C@H]12

conformer	shape	relative energy (eV)
1	C1-O2-C3-O4 -4°; O2-C3-N5-C6 -176°; C8-C9-S10-H23 34°; C8 on C9 axial; S10 on C9 equatorial; N5 on C15 equatorial	0.000
2	C1-O2-C3-O4 -2°; O2-C3-N5-C6 -177°; C8-C9-S10-H23 55°	0.148
3	C1-O2-C3-O4 0°; O2-C3-N5-C6 -2°; C8-C9-S10-H23 60°	0.148
4	C1-O2-C3-O4 -2°; O2-C3-N5-C6 4°; C8-C9-S10-H23 175°; C8 on C9 axial; S10 on C9 equatorial; N5 on C15 equatorial	0.148
5	C1-O2-C3-O4 -1°; O2-C3-N5-C6 -180°; C8-C9-S10-H23 178°; C8 on C9 axial; S10 on C9 equatorial; N5 on C15 equatorial	0.174

COC(=O)N1COC[C@]2(S)SCCC[C@@H]12

conformer	shape	relative energy (eV)
1	C1-O2-C3-O4 0°; O2-C3-N5-C6 14°; C8-C9-S10-H23 64°; C8 on C9 equatorial; S10 on C9 axial; N5 on C15 equatorial	0.000
2	C1-O2-C3-O4 1°; O2-C3-N5-C6 20°; C8-C9-S10-H23 -60°; C8 on C9 equatorial; S10 on C9 axial; N5 on C15 equatorial	0.026
3	C1-O2-C3-O4 -3°; O2-C3-N5-C6 -165°; C8-C9-S10-H23 -59°; C8 on C9 equatorial; S10 on C9 axial; N5 on C15 equatorial	0.063
4	C1-O2-C3-O4 -1°; O2-C3-N5-C6 -33°; C8-C9-S10-H23 -58°; C8 on C9 equatorial; S10 on C9 axial; N5 on C15 equatorial	0.203
5	C1-O2-C3-O4 -2°; O2-C3-N5-C6 -35°; C8-C9-S10-H23 97°; C8 on C9 equatorial; S10 on C9 axial; N5 on C15 equatorial	0.226

COC(=O)N1COC[C@H]2OCCC[C@]21Cl

conformer	shape	relative energy (eV)
1	C1-O2-C3-O4 -2°; O2-C3-N5-C6 -14°; C8 on C9 equatorial; Cl15 on C14 equatorial; N5 on C14 axial	0.000
2	C1-O2-C3-O4 2°; O2-C3-N5-C6 169°; C8 on C9 equatorial; Cl15 on C14 equatorial; N5 on C14 axial	0.023

COC(=O)N1Cc2c(ccc(CCO)c2C)N(C=O)C1

conformer	shape	relative energy (eV)
1	C1-O2-C3-O4 1°; O2-C3-N5-C6 -163°; C10-C11-C12-C13 -97°; C11-C12-C13-O14 62°; C12-C13-O14-H32 -58°	0.000
2	C1-O2-C3-O4 0°; O2-C3-N5-C6 -163°; C10-C11-C12-C13 97°; C11-C12-C13-O14 -62°; C12-C13-O14-H32 55°	0.005
3	C1-O2-C3-O4 -1°; O2-C3-N5-C6 22°; C10-C11-C12-C13 -85°; C11-C12-C13-O14 -60°; C12-C13-O14-H32 62°	0.071
4	C1-O2-C3-O4 0°; O2-C3-N5-C6 -167°; C10-C11-C12-C13 -1°; C11-C12-C13-O14 -64°; C12-C13-O14-H32 -57°	0.089
5	C1-O2-C3-O4 1°; O2-C3-N5-C6 -22°; C10-C11-C12-C13 -98°; C11-C12-C13-O14 177°; C12-C13-O14-H32 64°	0.113